**Electron affinities of radicals, calculated (gas phase, 298.15 K, ±2 kJ/mol)**

radical,anion,electron affinity (kJ/mol)
C[C](C#N)CCN(C)C,C[C-](C#N)CCN(C)C,116.4
C=NOC(=O)[CH]C(C)C,C=NOC(=O)[CH-]C(C)C,179.4
[CH2]C(=O)Nc1cccc(CCC)c1,[CH2-]C(=O)Nc1cccc(CCC)c1,185.8
[CH2]S(=O)(=O)N1CCN(Cc2ccccc2)CC1,[CH2-]S(=O)(=O)N1CCN(Cc2ccccc2)CC1,220.5
CCCc1cccc([N]C(C)=O)c1,CCCc1cccc([N-]C(C)=O)c1,255.4
N#Cc1ccc(COC(=N)C[O])cc1,N#Cc1ccc(COC(=N)C[O-])cc1,264.4
C=C[CH]C(=O)C(=O)O,C=C[CH-]C(=O)C(=O)O,267.5